## Calculated geometry (isolated molecules, Å, at the energy minimum)

26
C8H15NOS
C -0.136 0.818 -0.063
H -1.189 0.904 0.229
H -1.636 -1.490 -0.407
H -1.180 -0.062 3.065
H 0.599 1.086 1.943
C -0.582 -1.580 -0.681
H 0.112 2.904 0.300
C 0.325 2.202 -0.507
H 1.239 -2.266 0.236
H 0.907 -1.339 2.438
C -1.119 -0.895 2.336
H -0.798 0.123 -1.973
N -0.394 2.644 -1.698
H 1.256 -1.199 -2.858
C 0.217 -1.025 1.645
H 1.732 0.285 0.870
H -0.524 -2.316 -1.484
C 0.209 -2.064 0.530
C 0.676 0.346 1.141
S 1.556 -0.276 -1.938
C -0.120 -0.218 -1.192
O -2.069 -1.617 2.160
H -0.272 3.639 -1.828
H -0.223 -2.994 0.897
H 0.001 2.200 -2.518
H 1.414 2.190 -0.641

Structure: NC[C@@H]1C[C@@H](C=O)CC[C@@H]1S

26
C8H15NOS
H 0.182 2.383 -1.604
H 1.628 0.701 -0.646
N 2.373 -1.625 0.482
H 3.124 -2.254 0.236
H 0.747 0.052 1.606
H 2.199 -1.764 1.470
H -0.767 -1.181 -0.709
H 1.459 -2.145 -1.311
C -0.736 1.962 0.302
H 0.118 2.424 0.802
C 1.168 -1.964 -0.276
H 0.889 0.044 -2.095
H -1.037 -1.060 3.244
H -1.204 0.783 -2.974
C -0.309 1.543 -1.099
H -1.449 1.093 2.140
C -1.482 1.203 -1.986
C -0.171 -0.333 1.157
H -2.143 0.371 0.698
H 0.681 -2.876 0.085
H -1.527 2.708 0.238
C 0.679 0.373 -1.073
C 0.162 -0.812 -0.258
O -2.643 1.366 -1.702
S -0.722 -1.762 2.149
C -1.221 0.769 1.123

Structure: NC[C@@H]1C[C@@H](C=O)CC[C@H]1S

26
C8H15NOS
H 0.755 2.805 1.187
H -1.109 -1.164 1.819
H 1.958 1.552 -0.566
H 0.488 0.623 2.165
C 2.172 0.607 -0.065
H -0.098 0.640 -1.582
C 0.857 -0.118 0.182
S -0.421 2.314 0.780
H 3.153 0.053 1.643
C -1.861 -1.317 -2.262
H 2.772 0.004 -0.757
H 0.768 -0.873 -1.836
C -0.038 0.578 1.215
H -2.391 0.575 -0.347
H -3.001 -0.958 0.226
H -1.225 -1.797 -3.031
C 0.122 -0.335 -1.138
O -2.996 -1.002 -2.522
H 1.087 -1.106 0.606
H -0.937 -2.098 -0.554
H 3.697 1.443 1.012
N 2.857 0.909 1.190
H -1.983 0.335 2.107
C -1.191 -1.097 -0.932
C -2.086 -0.388 0.071
C -1.349 -0.186 1.389

Structure: NC[C@@H]1C[C@H](C=O)CC[C@@H]1S

24
C7H12O4S
H -2.725 -1.115 0.951
S 0.475 1.789 -0.224
C -1.561 -0.035 -0.452
O 1.800 -1.079 -1.364
H -2.117 0.901 -0.408
C -1.688 -0.786 0.873
C -0.119 0.240 -0.916
H 1.772 2.243 -2.129
H 2.671 1.272 -0.920
H -0.682 0.559 1.897
H -0.904 -2.532 1.833
H -1.112 -2.702 0.092
H 0.999 -0.989 1.491
O 0.789 1.559 1.166
C -0.790 -2.017 0.881
H 1.332 -2.507 0.653
H -2.022 -0.649 -1.228
O -0.463 2.812 -0.573
H 2.372 3.015 -0.633
C 1.986 2.098 -1.075
C 0.882 -0.872 -0.601
O -1.479 0.026 2.009
H -0.091 0.410 -1.993
C 0.676 -1.640 0.673

Structure: CS(=O)(=O)[C@@H]1C[C@H](O)CCC1=O

15
C5H6FNO2
C 1.040 0.633 0.882
H -1.378 0.199 1.027
H 2.681 -0.563 0.275
O 0.583 0.985 1.929
H 2.724 1.089 -0.326
H 3.089 0.767 1.390
C -1.485 -1.902 -0.748
H -1.475 -0.228 -2.009
C -1.803 -0.500 -1.007
C 2.485 0.475 0.539
C -1.118 0.409 -0.007
O 0.259 0.298 -0.198
H -2.878 -0.351 -0.940
F -1.500 1.694 -0.283
N -1.225 -3.005 -0.524

Structure: CC(=O)O[C@@H](F)CC#N

33
C10H21NO
H 2.453 1.519 -0.270
C 0.701 -1.864 1.281
H 0.522 -2.264 -0.798
H 2.618 -0.966 -0.368
C 0.277 2.962 0.546
H -1.729 3.362 0.630
H -1.620 -1.278 0.083
H -0.814 0.608 1.357
C 0.300 1.611 -0.168
H 1.713 -2.268 1.367
C 1.671 -0.469 -0.589
H -0.441 -0.055 -2.420
C -0.834 -0.673 -0.376
H -1.557 -1.876 -3.274
H -2.147 -0.045 -1.949
H 0.215 1.806 -1.245
C -1.203 -0.592 -1.849
H 0.651 -1.026 1.980
H -0.294 -3.766 0.997
H -1.311 -2.551 1.762
H -0.042 -3.333 2.688
H -1.815 1.196 0.044
N -0.883 3.815 0.312
C 0.515 -1.378 -0.159
H 1.166 3.526 0.259
C 1.626 0.899 0.086
H 1.764 0.788 1.166
C -0.295 -2.937 1.705
O -1.344 -1.919 -2.341
H 0.353 2.792 1.624
H -0.999 3.986 -0.678
C -0.859 0.716 0.268
H 1.644 -0.328 -1.672

Structure: CC[C@@H]1CC[C@H](CN)C[C@H]1CO